# Heats of reaction, calculated (isolated molecules, 298.15 K, machine-learned potential, ±4 kJ/mol)

reaction	type	heat of reaction (kJ/mol)
C#CCNc1cccc(C2CC2)c1 + O[N+](=O)[O-] (nitric acid) → C#CCNc1cc(C2CC2)ccc1[N+](=O)[O-] + O (water)	nitration of the aromatic ring with nitric acid	-140
C#CCNc1cccc(C=C)c1 + C=CC=C (1,3-butadiene) → C#CCNc1cccc(C2CC=CCC2)c1	Diels-Alder reaction with 1,3-butadiene	-156